## Geometry of O=C(O[C@H]1CS[C@H]2C[C@@H](CCO)NC[C@H]12)c1nncs1, C12H17N3O3S2 (computed, isolated molecules, Å, at the energy minimum)

Rotational constants (GHz): 0.553, 0.126, 0.109

37
O=C(O[C@H]1CS[C@H]2C[C@@H](CCO)NC[C@H]12)c1nncs1
O 2.461 -0.917 -3.416
S 1.303 -1.286 2.509
H 2.485 -1.279 -0.260
N -5.980 -0.452 -0.514
C 3.634 0.650 -1.942
C 0.146 -0.073 0.456
N 1.221 0.776 -1.517
O -2.181 -0.195 0.985
C 1.480 -0.056 1.177
C -0.522 -1.144 2.535
H 3.522 1.454 -2.674
H -7.840 -0.176 0.398
C 2.607 -0.294 0.193
C -6.766 -0.174 0.491
H -0.962 -2.074 2.180
H 3.824 -1.499 -1.968
H -0.819 1.009 -1.141
H -0.856 0.948 2.076
H 0.040 -1.036 -0.054
H 2.704 1.761 -0.367
H 4.465 -0.692 -3.390
N -4.666 -0.389 -0.159
C 2.547 0.798 -0.879
H 0.210 2.003 -0.088
O -3.125 0.452 2.930
H -0.869 -0.938 3.543
S -5.971 0.193 1.959
H 1.725 -0.648 -2.850
H 4.604 0.790 -1.459
H 1.620 0.926 1.639
C 3.643 -0.683 -2.676
H 1.203 1.470 -2.255
H 3.580 -0.265 0.687
C 0.119 1.025 -0.587
C -0.874 -0.016 1.565
C -3.204 0.094 1.781
C -4.510 -0.066 1.093